## Geometry (calculated, gas phase, Å, at the energy minimum)

### CS(=O)(=O)C(=O)C(=O)c1ccccc1, C9H8O4S

Rotational constants (GHz): 1.481, 0.357, 0.329

22
CS(=O)(=O)C(=O)C(=O)c1ccccc1 C9H8O4S
O -1.748 -0.907 -1.504
H -0.787 1.425 -1.325
H 0.849 -3.539 0.040
O 0.027 -1.508 1.187
C -0.530 1.742 -0.325
H 0.376 2.897 3.257
O 0.057 -2.428 -3.184
H -0.697 3.828 -0.786
C -0.482 3.097 -0.021
C 0.590 -3.730 -0.996
C -0.249 0.802 0.668
S 0.559 -2.198 -1.867
C -0.257 -0.642 0.385
C 0.123 2.570 2.258
C 0.081 1.219 1.961
O 1.795 -1.502 -1.647
H -0.384 -4.201 -1.091
C -0.158 3.509 1.267
C -0.695 -1.143 -0.992
H 0.301 0.471 2.709
H -0.123 4.564 1.500
H 1.352 -4.325 -1.496

### CS(=O)(=O)C(=O)C(=O)c1ccco1, C7H6O5S

Rotational constants (GHz): 1.377, 0.506, 0.439

19
CS(=O)(=O)C(=O)C(=O)c1ccco1 C7H6O5S
C 0.423 -0.609 -1.279
O 2.296 0.786 -0.666
C -0.966 -0.207 -1.262
H 3.432 -0.753 1.661
H -3.812 -0.641 -2.566
S 1.150 -0.222 1.495
O -1.807 -0.813 -2.140
H 3.119 1.003 1.874
C -2.987 0.676 -0.959
C 2.786 -0.003 2.107
H -1.224 1.322 0.278
O 0.317 0.825 2.014
O 0.758 -1.593 1.622
C 1.376 0.111 -0.305
O 0.912 -1.446 -2.002
C -1.640 0.718 -0.510
H -3.816 1.259 -0.601
H 2.706 -0.150 3.182
C -3.023 -0.265 -1.941

### CS(=O)(=O)C(=O)C(=O)c1cccs1, C7H6O4S2

Rotational constants (GHz): 1.544, 0.361, 0.328

19
CS(=O)(=O)C(=O)C(=O)c1cccs1 C7H6O4S2
O -1.366 -1.574 0.113
C 0.422 -0.001 0.550
H 1.688 -3.502 -0.178
S 0.402 2.522 1.618
C -1.020 3.450 1.488
H 2.663 -1.996 -0.324
C 2.056 -2.727 -0.846
S 0.672 -1.912 -1.569
H -2.280 0.789 -0.072
C -1.642 1.489 0.443
C -0.280 -1.161 -0.160
O -0.183 -2.895 -2.152
C -2.031 2.785 0.841
H -1.047 4.447 1.896
O 1.576 -0.181 0.893
C -0.340 1.204 0.799
O 1.122 -0.773 -2.317
H -3.006 3.209 0.662
H 2.591 -3.173 -1.683

### C[S@](=O)C(=O)C(=O)C#N, C4H3NO3S

Rotational constants (GHz): 2.625, 0.961, 0.817

12
C[S@](=O)C(=O)C(=O)C#N C4H3NO3S
C 1.254 1.384 1.139
O -1.124 -0.548 -2.330
C -0.938 -1.038 -1.250
C -1.690 -2.190 -0.745
S 0.413 1.290 -0.443
N -2.280 -3.086 -0.312
H 1.508 2.430 1.284
H 0.581 1.038 1.919
O -0.962 1.808 -0.278
H 2.152 0.774 1.093
C 0.205 -0.551 -0.351
O 0.881 -1.313 0.274